Geometry and vibrations of c1ncc2ncc3cn[nH]c3c2n1, C8H5N5, computed (gas phase, Å, at the energy minimum):

Frequencies (harmonic, cm-1): 110, 152, 238, 244, 296, 418, 446, 482, 525, 547, 560, 620, 633, 684, 694, 726, 810, 829, 873, 899, 944, 958, 965, 1013, 1082, 1093, 1119, 1188, 1204, 1252, 1274, 1327, 1355, 1363, 1408, 1427, 1450, 1486, 1509, 1544, 1599, 1627, 1667, 3169, 3182, 3198, 3261, 3676
Zero-point energy: 81.7 kcal/mol
Entropy at 298.15 K (vibrations below 60 cm^-1 counted as 60): 377.4 J/(mol K)
Rotational constants (GHz): 1.936, 0.707, 0.518

18
c1ncc2ncc3cn[nH]c3c2n1 C8H5N5
H 2.5804 -1.7110 -1.6571
C -0.7459 0.4851 0.4879
H -2.9604 2.4154 -0.9607
C 1.9068 -1.6871 1.5287
C 0.9626 -0.6221 -0.7422
C -0.5123 0.6902 -1.9164
H 2.3054 -2.1249 2.4334
N -2.5164 1.7678 0.9620
H -1.5096 0.7644 2.4388
N 0.8515 -0.9095 1.6604
C 0.3790 -0.3752 0.5138
C -2.3121 1.8187 -0.3432
H -0.8416 1.0951 -2.8657
C 2.0822 -1.4753 -0.7249
N 2.5555 -2.0044 0.3865
N -1.5558 0.9523 1.4540
N 0.5275 -0.1012 -1.9400
C -1.1968 1.0216 -0.7154